## Conformers, computed (gas phase, atoms numbered as in the SMILES, hydrogens last, from a machine-learned potential, ±0.004 eV)

### O=C(Cc1ccco1)[C@H]1CC[C@H]2CCNC[C@@H]2C1

conformer	shape	ΔE (eV)
1	O1-C2-C3-C4 -84°; C2-C3-C4-C5 63°; O1-C2-C9-C10 9°; C2 on C9 axial; C13 on C12 equatorial; C16 on C17 equatorial; C11 on C12 equatorial; C18 on C17 equatorial	0.000
2	O1-C2-C3-C4 61°; C2-C3-C4-C5 -104°; O1-C2-C9-C10 -5°; C2 on C9 axial; C13 on C12 equatorial; C16 on C17 equatorial; C11 on C12 equatorial; C18 on C17 equatorial	0.086
3	O1-C2-C3-C4 129°; C2-C3-C4-C5 103°; O1-C2-C9-C10 -84°	0.223
4	O1-C2-C3-C4 -135°; C2-C3-C4-C5 -105°; O1-C2-C9-C10 -32°	0.245

### C=C(C)CSC(=O)CCC

conformer	shape	ΔE (eV)
1	C1-C2-C4-S5 -115°; C2-C4-S5-C6 -101°; C4-S5-C6-O7 1°; S5-C6-C8-C9 -137°; C6-C8-C9-C10 65°	0.000
2	C1-C2-C4-S5 117°; C2-C4-S5-C6 100°; C4-S5-C6-O7 -2°; S5-C6-C8-C9 141°; C6-C8-C9-C10 -67°	0.001
3	C1-C2-C4-S5 -107°; C2-C4-S5-C6 87°; C4-S5-C6-O7 3°; S5-C6-C8-C9 125°; C6-C8-C9-C10 -64°	0.012
4	C1-C2-C4-S5 -114°; C2-C4-S5-C6 -100°; C4-S5-C6-O7 -4°; S5-C6-C8-C9 -88°; C6-C8-C9-C10 -64°	0.020
5	C1-C2-C4-S5 -109°; C2-C4-S5-C6 87°; C4-S5-C6-O7 1°; S5-C6-C8-C9 -83°; C6-C8-C9-C10 -62°	0.049

### O=C(O)/C=C/C(F)(F)F

conformer	shape	ΔE (eV)
1	O1-C2-O3-H10 0°; O1-C2-C4-C5 1°; C4-C5-C6-F7 -121°	0.000
2	O1-C2-O3-H10 0°; O1-C2-C4-C5 -179°; C4-C5-C6-F7 -122°	0.014
3	O1-C2-O3-H10 180°; O1-C2-C4-C5 0°; C4-C5-C6-F7 -1°	0.244
4	O1-C2-O3-H10 -171°; O1-C2-C4-C5 -148°; C4-C5-C6-F7 3°	0.305